Calculated electron affinities of radicals (gas phase, 298.15 K, ±2 kJ/mol)

radical: anion | electron affinity (kJ/mol)
CC(=O)[CH]OCC(C)(C)C: CC(=O)[CH-]OCC(C)(C)C | 142.4
CC(=O)CO[CH]C#N: CC(=O)CO[CH-]C#N | 151.6
[CH2]C(=O)COCC(C)(C)C: [CH2-]C(=O)COCC(C)(C)C | 191.8
CC(=O)[CH]OCC#N: CC(=O)[CH-]OCC#N | 200.8
CC(=O)CCOC[CH]C(=O)O: CC(=O)CCOC[CH-]C(=O)O | 213.6
[CH2]C(=O)CCOCc1ccc(C(F)(F)F)cc1: [CH2-]C(=O)CCOCc1ccc(C(F)(F)F)cc1 | 214.2
[CH2]C(=O)CCOCCC(=O)O: [CH2-]C(=O)CCOCCC(=O)O | 229.3
CC(=O)[CH]COCc1ccc(C(F)(F)F)cc1: CC(=O)[CH-]COCc1ccc(C(F)(F)F)cc1 | 229.9
[CH2]C(=O)COCC#N: [CH2-]C(=O)COCC#N | 235.3
CC(=O)[CH]COCCC(=O)O: CC(=O)[CH-]COCCC(=O)O | 272.6
CC(=O)CCOCCC([O])=O: CC(=O)CCOCCC(=O)[O-] | 359.4